Isomers, calculated (isolated molecules, 298.15 K)

C11H10ClNO4 (±0.3 kcal/mol)

{"isomer": "O=C(/C=C\\c1ccc([N+](=O)[O-])cc1)OCCCl", "enthalpy_above_the_lowest_of_these_kcal_per_mol": 4.4}
{"isomer": "O=C(/C=C/c1ccc([N+](=O)[O-])cc1)OCCCl", "enthalpy_above_the_lowest_of_these_kcal_per_mol": 0.0}

C13H25N3O4 (±0.3 kcal/mol)

{"isomer": "CC(=O)N[C@@H]1[C@H](NO)C[C@@H](O)C[C@H]1O[C@@H]1CCCCN1", "enthalpy_above_the_lowest_of_these_kcal_per_mol": 2.1}
{"isomer": "CC(=O)N[C@@H]1[C@@H](NO)C[C@@H](O)C[C@@H]1O[C@H]1CCCCN1", "enthalpy_above_the_lowest_of_these_kcal_per_mol": 2.5}
{"isomer": "CC(=O)N[C@@H]1[C@@H](NO)C[C@H](O)C[C@H]1O[C@H]1CCCCN1", "enthalpy_above_the_lowest_of_these_kcal_per_mol": 0.0}
{"isomer": "CC(=O)N[C@@H]1[C@@H](NO)C[C@H](O)C[C@@H]1O[C@H]1CCCCN1", "enthalpy_above_the_lowest_of_these_kcal_per_mol": 1.1}

C6H4ClF2N (±0.5 kcal/mol)

{"isomer": "FC(F)c1ncccc1Cl", "enthalpy_above_the_lowest_of_these_kcal_per_mol": 4.4}
{"isomer": "FC(F)c1cccc(Cl)n1", "enthalpy_above_the_lowest_of_these_kcal_per_mol": 0.0}
{"isomer": "FC(F)c1cccnc1Cl", "enthalpy_above_the_lowest_of_these_kcal_per_mol": 2.0}
{"isomer": "FC(F)c1ccc(Cl)cn1", "enthalpy_above_the_lowest_of_these_kcal_per_mol": 2.0}

C5H6O4 (±0.19 kcal/mol)

{"isomer": "O=C(O)[C@@H]1O[C@H]1[C@H]1CO1", "enthalpy_above_the_lowest_of_these_kcal_per_mol": 0.0}
{"isomer": "O=C(O)[C@@H]1O[C@H]1[C@@H]1CO1", "enthalpy_above_the_lowest_of_these_kcal_per_mol": 0.3}
{"isomer": "O=C(O)[C@@H]1O[C@@H]1[C@H]1CO1", "enthalpy_above_the_lowest_of_these_kcal_per_mol": 0.7}
{"isomer": "O=C(O)[C@@H]1O[C@@H]1[C@@H]1CO1", "enthalpy_above_the_lowest_of_these_kcal_per_mol": 1.1}

C16H16O (±0.7 kcal/mol)

{"isomer": "O=CCCc1cccc(Cc2ccccc2)c1", "enthalpy_above_the_lowest_of_these_kcal_per_mol": 6.8}
{"isomer": "CC(=O)Cc1cccc(Cc2ccccc2)c1", "enthalpy_above_the_lowest_of_these_kcal_per_mol": 0.0}
{"isomer": "CC(=O)Cc1ccc(Cc2ccccc2)cc1", "enthalpy_above_the_lowest_of_these_kcal_per_mol": 0.6}
{"isomer": "COC/C=C/c1cccc(-c2ccccc2)c1", "enthalpy_above_the_lowest_of_these_kcal_per_mol": 25.0}
{"isomer": "Cc1ccc(C2=CCC[C@@H]2c2ccco2)cc1", "enthalpy_above_the_lowest_of_these_kcal_per_mol": 21.8}
{"isomer": "Cc1ccc(/C=C\\OCc2ccccc2)cc1", "enthalpy_above_the_lowest_of_these_kcal_per_mol": 21.9}
{"isomer": "c1ccc(O[C@@H]2CC[C@H]2c2ccccc2)cc1", "enthalpy_above_the_lowest_of_these_kcal_per_mol": 25.4}
{"isomer": "C=CCc1cccc(-c2ccc(OC)cc2)c1", "enthalpy_above_the_lowest_of_these_kcal_per_mol": 23.6}
{"isomer": "Oc1cccc(/C=C\\CCc2ccccc2)c1", "enthalpy_above_the_lowest_of_these_kcal_per_mol": 11.3}
{"isomer": "C=C[C@@H](c1ccccc1)c1ccc(OC)cc1", "enthalpy_above_the_lowest_of_these_kcal_per_mol": 27.4}
{"isomer": "COc1ccc([C@@H]2C[C@H]2c2ccccc2)cc1", "enthalpy_above_the_lowest_of_these_kcal_per_mol": 30.5}
{"isomer": "COc1ccc(/C=C/c2cccc(C)c2)cc1", "enthalpy_above_the_lowest_of_these_kcal_per_mol": 18.4}

C18H27NO4S (±1 kcal/mol)

{"isomer": "CCO[C@@H]1CCS[C@@H](C(=O)O[C@@]23CCCO[C@@H]2[C@H](C#N)CC3)CC1", "enthalpy_above_the_lowest_of_these_kcal_per_mol": 19.3}
{"isomer": "COC(=O)Nc1ccc([C@@H](C)[C@@H](CO)C[C@@H]2OCCC[C@H]2S)cc1", "enthalpy_above_the_lowest_of_these_kcal_per_mol": 0.0}
{"isomer": "O=C(OC1CCOCC1)c1cc(CSC2CCCCCCC2)no1", "enthalpy_above_the_lowest_of_these_kcal_per_mol": 46.1}
{"isomer": "COC(=O)C(C)(C)[C@@H]1CCCCC[C@H]1NS(=O)(=O)c1ccccc1", "enthalpy_above_the_lowest_of_these_kcal_per_mol": 5.0}

C7H15NOS (±0.2 kcal/mol)

{"isomer": "C[S@@](=O)[N@@]1C[C@@H]1C(C)(C)C", "enthalpy_above_the_lowest_of_these_kcal_per_mol": 0.2}
{"isomer": "C[S@@](=O)[N@]1C[C@H]1C(C)(C)C", "enthalpy_above_the_lowest_of_these_kcal_per_mol": 0.0}
{"isomer": "C[S@@](=O)[N@@]1C[C@H]1C(C)(C)C", "enthalpy_above_the_lowest_of_these_kcal_per_mol": 0.0}
{"isomer": "C[S@@](=O)[N@]1C[C@@H]1C(C)(C)C", "enthalpy_above_the_lowest_of_these_kcal_per_mol": 0.2}

C12H13NS (±0.6 kcal/mol)

{"isomer": "CC(C)c1csc(-c2ccccc2)n1", "enthalpy_above_the_lowest_of_these_kcal_per_mol": 0.0}
{"isomer": "CSc1cccc2ccc(CN)cc12", "enthalpy_above_the_lowest_of_these_kcal_per_mol": 4.3}